# Computed bond dissociation enthalpies (gas phase, 298.15 K, some bonds left out, ±0.019 eV)

## C#CCC1CC1CN

bond	radicals formed	bond dissociation enthalpy (eV)
C-H	[C]#CCC1CC1CN + [H]	5.780
C-C	[C]#C + [CH2]C1CC1CN	5.303
C-H	C#CCC1[CH]C1CN + [H]	4.720
C-H	C#CC[C]1CC1CN + [H]	4.654
C-H	C#CCC1C[C]1CN + [H]	4.622
N-H	C#CCC1CC1C[NH] + [H]	4.334
C-H	C#CCC1CC1[CH]N + [H]	3.991
C-C	C#CCC1[CH]C1 + [CH2]N	3.991
C-C	C#C[CH2] + NCC1[CH]C1	3.815
C-H	C#C[CH]C1CC1CN + [H]	3.749
C-N	C#CCC1CC1[CH2] + [NH2]	3.608

## CCCSCBr

bond	radicals formed	bond dissociation enthalpy (eV)
C-H	[CH2]CCSCBr + [H]	4.399
C-H	C[CH]CSCBr + [H]	4.209
C-H	CC[CH]SCBr + [H]	4.092
C-H	CCCS[CH]Br + [H]	4.008
C-C	[CH3] + [CH2]CSCBr	3.836
C-C	[CH2]C + [CH2]SCBr	3.602
C-S	[CH2]CC + [S]CBr	3.289
C-S	CCC[S] + [CH2]Br	3.163
C-Br	[CH2]SCCC + [Br]	2.716

## NC1NCCO1

bond	radicals formed	bond dissociation enthalpy (eV)
N-H	[NH]C1NCCO1 + [H]	4.478
N-H	NC1[N]CCO1 + [H]	4.136
C-H	NC1NC[CH]O1 + [H]	4.089
C-H	NC1N[CH]CO1 + [H]	4.025
C-H	N[C]1NCCO1 + [H]	4.015
C-N	[NH2] + [CH]1NCCO1	3.819

## C=CCCOCS(C)=O

bond	radicals formed	bond dissociation enthalpy (eV)
C-H	[CH]=CCCOCS(C)=O + [H]	4.821
C-H	C=[C]CCOCS(C)=O + [H]	4.710
C-H	[CH2]S(=O)COCCC=C + [H]	4.424
C-C	[CH]=C + [CH2]COCS(C)=O	4.418
C-H	C=CC[CH]OCS(C)=O + [H]	4.161
C-H	C=CCCO[CH]S(C)=O + [H]	4.124
C-H	C=C[CH]COCS(C)=O + [H]	3.816
C-O	C=CCC[O] + [CH2]S(C)=O	3.685
C-C	[CH2]C=C + [CH2]OCS(C)=O	3.214
C-S	C=CCCOC[S]=O + [CH3]	2.427
C-S	[CH2]OCCC=C + C[S]=O	2.179